# Geometry and vibrations (calculated, isolated molecules, Å, at the energy minimum)

## C#CC/C(O)=C/C(=O)CC(C)C, C10H14O2

26
C#CC/C(O)=C/C(=O)CC(C)C C10H14O2
C 0.656 -0.571 1.065
H -0.863 0.410 -3.772
C 0.783 -0.493 2.413
H 1.126 0.519 -1.549
C 0.094 0.432 -1.191
H -0.224 -0.584 -1.441
C 0.163 0.562 0.311
C -2.259 1.233 -1.526
C -0.794 1.458 -1.880
H -2.422 1.299 -0.452
H 2.153 -1.212 3.843
H -2.585 0.247 -1.866
C 1.633 -2.829 2.608
H 0.153 1.254 2.438
O 0.471 0.593 3.108
H -1.210 2.133 -3.895
H 0.927 -1.484 0.560
H 0.450 1.583 -3.658
C -0.590 1.395 -3.388
O -0.163 1.620 0.868
H 0.518 -1.788 4.052
C 1.918 -3.851 2.039
C 1.286 -1.594 3.301
H -0.500 2.446 -1.522
H 2.172 -4.754 1.542
H -2.892 1.977 -2.010

Frequencies (harmonic, cm-1): 22, 50, 75, 85, 128, 148, 167, 230, 245, 259, 282, 319, 347, 372, 408, 434, 476, 535, 570, 625, 650, 667, 751, 804, 846, 893, 926, 934, 948, 954, 957, 982, 995, 1003, 1120, 1128, 1179, 1207, 1220, 1236, 1258, 1314, 1337, 1371, 1400, 1406, 1418, 1424, 1456, 1461, 1474, 1495, 1501, 1512, 1520, 1654, 1697, 2187, 3015, 3026, 3028, 3049, 3052, 3066, 3087, 3097, 3104, 3111, 3125, 3178, 3233, 3463
Zero-point energy: 5.932 eV
Entropy at 298.15 K (vibrations below 60 cm^-1 counted as 60): 480.8 J/(mol K)
Rotational constants (GHz): 1.729, 0.413, 0.355

## C#CC/C(O)=C\C(=O)CC(C)C, C10H14O2

26
C#CC/C(O)=C\C(=O)CC(C)C C10H14O2
C 1.227 0.228 -0.982
C 1.120 -2.117 -1.868
C -0.782 0.984 2.142
C 1.103 -0.636 -2.228
C 0.010 0.215 -0.077
H -1.290 1.616 3.852
H 2.069 -2.380 -1.395
H 3.200 -0.502 -2.752
H 2.198 0.738 -3.507
H 2.102 -0.069 -0.395
H 0.144 -0.408 -2.697
H 1.171 1.250 1.470
C -3.691 1.062 4.082
H -2.179 -0.585 1.757
C 0.196 0.852 1.225
H 1.012 -2.733 -2.760
C -3.051 0.784 3.098
H 1.397 1.276 -1.255
H -4.289 1.287 4.930
H -2.611 0.928 1.043
C -2.200 0.487 1.950
C 2.225 -0.309 -3.206
H 2.150 -0.922 -4.104
O -0.494 1.595 3.303
H 0.311 -2.365 -1.184
O -1.050 -0.275 -0.442

Frequencies (harmonic, cm-1): 20, 36, 76, 85, 122, 158, 173, 213, 228, 256, 265, 317, 347, 373, 408, 427, 449, 503, 550, 583, 618, 644, 685, 741, 827, 840, 857, 900, 932, 934, 948, 981, 989, 1000, 1088, 1124, 1176, 1207, 1223, 1257, 1264, 1297, 1319, 1339, 1370, 1403, 1404, 1420, 1436, 1451, 1455, 1495, 1501, 1511, 1520, 1664, 1737, 2173, 3011, 3024, 3027, 3046, 3060, 3079, 3095, 3102, 3109, 3111, 3128, 3194, 3457, 3703
Zero-point energy: 5.918 eV
Entropy at 298.15 K (vibrations below 60 cm^-1 counted as 60): 483.9 J/(mol K)
Rotational constants (GHz): 2.734, 0.352, 0.328

## CSC1(SC)C[C@@H]([N+](=O)[O-])CCS1, C7H13NO2S3

26
CSC1(SC)C[C@@H]([N+](=O)[O-])CCS1 C7H13NO2S3
H -1.807 0.702 0.115
C -1.109 -2.044 1.416
S 2.172 -1.140 0.772
H 3.129 -2.082 -1.238
H -1.146 0.247 -2.329
O -1.169 3.600 0.960
C -0.327 0.951 -2.190
O -1.971 1.995 2.178
H -1.746 -2.925 1.399
S 1.175 0.047 -1.736
N -1.411 2.425 1.179
C 0.238 0.688 0.777
H 3.415 -3.048 0.225
H -0.011 0.344 1.781
H -0.097 1.401 -3.155
C 0.697 -0.501 -0.072
H -1.673 -1.204 1.817
H -0.234 -2.244 2.031
H 0.127 2.743 -1.082
H 1.073 1.389 0.853
C 2.679 -2.470 -0.329
H -1.571 2.567 -1.514
H 1.824 -3.099 -0.564
C -0.969 1.395 0.173
C -0.687 2.026 -1.174
S -0.601 -1.762 -0.291

Frequencies (harmonic, cm-1): 35, 69, 81, 92, 115, 143, 163, 173, 200, 221, 226, 252, 272, 281, 318, 344, 385, 400, 465, 518, 565, 687, 701, 724, 738, 740, 770, 816, 847, 913, 937, 971, 978, 986, 987, 997, 1026, 1074, 1097, 1143, 1181, 1226, 1278, 1300, 1326, 1335, 1348, 1353, 1372, 1406, 1411, 1470, 1472, 1472, 1483, 1490, 1494, 1504, 1606, 3040, 3048, 3050, 3058, 3064, 3096, 3108, 3116, 3126, 3133, 3144, 3148, 3152
Zero-point energy: 5.534 eV
Entropy at 298.15 K (vibrations below 60 cm^-1 counted as 60): 511.2 J/(mol K)
Rotational constants (GHz): 0.838, 0.412, 0.362

## CC(=O)CC(=O)C[C@@H](O)c1ccc(C#N)cc1, C13H13NO3

30
CC(=O)CC(=O)C[C@@H](O)c1ccc(C#N)cc1 C13H13NO3
C -0.706 -1.542 -1.500
C 0.221 0.769 0.399
C -1.112 0.025 0.415
H 2.430 2.145 0.956
H 2.302 0.265 4.225
H 0.064 -2.019 -0.905
C 0.639 1.260 1.760
C -2.215 -1.856 -4.880
C -0.954 -2.000 -2.784
C -1.438 -0.481 -0.967
C 2.907 0.474 2.196
N -2.426 -2.231 -5.956
O -2.154 0.868 0.854
C -2.436 0.115 -1.732
O 3.233 -0.274 1.303
O -0.101 1.249 2.723
H 2.140 2.443 2.703
H -1.917 1.130 1.751
H 0.148 1.637 -0.263
H -1.018 -0.837 1.086
H 3.873 1.016 4.011
C -1.951 -1.391 -3.549
H -3.468 0.123 -3.617
H 1.027 0.144 0.005
H 3.707 -0.741 3.758
H -3.011 0.925 -1.311
H -0.388 -2.822 -3.196
C 3.222 0.223 3.641
C -2.694 -0.336 -3.020
C 2.077 1.721 1.894

Frequencies (harmonic, cm-1): 25, 28, 37, 45, 62, 90, 123, 137, 155, 172, 210, 252, 259, 306, 370, 396, 407, 442, 482, 491, 514, 531, 557, 558, 566, 605, 635, 654, 728, 750, 805, 832, 842, 860, 884, 911, 930, 979, 998, 999, 1023, 1040, 1073, 1109, 1120, 1138, 1182, 1195, 1208, 1222, 1233, 1247, 1256, 1285, 1321, 1343, 1359, 1390, 1399, 1434, 1440, 1456, 1470, 1480, 1483, 1550, 1614, 1662, 1747, 1779, 2280, 3002, 3032, 3042, 3081, 3082, 3112, 3156, 3169, 3175, 3204, 3210, 3226, 3776
Zero-point energy: 6.412 eV
Entropy at 298.15 K (vibrations below 60 cm^-1 counted as 60): 549.8 J/(mol K)
Rotational constants (GHz): 1.081, 0.191, 0.170

## CP(C)[C@@]1(O[C@@H]2CCCNC2)CCN[C@@H]2CCCC[C@@H]2[C@H](N)S1, C17H34N3OPS

57
CP(C)[C@@]1(O[C@@H]2CCCNC2)CCN[C@@H]2CCCC[C@@H]2[C@H](N)S1 C17H34N3OPS
H 0.157 -0.116 4.414
C -1.819 2.151 2.760
H -4.221 0.513 2.992
C -1.708 -0.745 -0.283
H -1.705 1.578 -1.661
H 1.170 -1.047 5.506
H 0.256 -1.886 -4.309
H 1.900 -2.583 2.241
H 2.728 0.170 1.869
H -2.299 -0.206 -1.026
C 0.464 -0.819 -4.205
C 1.968 -0.554 -4.230
C 1.795 0.096 2.429
H 2.463 -1.119 -3.436
H 1.350 1.092 2.452
C 1.596 1.459 -2.772
C -0.762 -1.710 -0.986
H 2.016 0.962 -1.894
H 0.247 -2.923 1.761
H 1.082 -0.869 0.627
H 2.855 -0.991 3.790
C 0.871 -2.222 2.316
H -2.826 -0.587 2.958
C 0.439 -2.169 3.786
H -1.271 -0.443 -3.016
H -1.394 -2.358 -1.614
H -1.200 3.792 -1.171
C 0.823 -0.843 1.684
N 2.111 -0.306 3.799
H 0.835 -3.043 4.307
H 1.804 2.526 -2.671
H 1.876 1.483 -4.904
H 3.335 1.102 -4.004
H 2.389 -0.910 -5.172
H -0.285 -2.356 -0.250
C -3.512 -0.004 2.344
H -1.098 2.871 2.381
H 0.269 3.705 -1.853
N 0.288 -1.063 -1.758
C 0.939 -0.876 4.455
N -0.671 3.333 -1.902
C -0.187 -0.303 -2.920
O -0.532 -0.364 1.824
C -0.666 1.903 -1.664
H -2.597 2.690 3.300
H 0.937 -1.773 -2.066
H -4.081 -0.668 1.695
C 2.258 0.930 -4.040
H -2.423 -1.360 0.271
H -0.648 -2.221 3.854
H -1.321 1.458 3.437
S -0.006 1.538 0.023
H 0.000 -0.316 -5.057
C -1.156 0.265 0.726
H -0.315 1.663 -3.706
P -2.610 1.269 1.363
C 0.091 1.204 -2.796

Frequencies (harmonic, cm-1): 27, 46, 50, 68, 73, 84, 105, 113, 144, 151, 166, 168, 178, 181, 202, 211, 225, 244, 261, 269, 271, 276, 288, 306, 315, 321, 344, 355, 377, 392, 407, 414, 444, 462, 485, 518, 530, 534, 610, 619, 657, 686, 692, 706, 724, 730, 767, 794, 799, 808, 829, 835, 845, 860, 863, 873, 892, 901, 906, 916, 926, 926, 947, 966, 967, 978, 982, 991, 1005, 1026, 1052, 1063, 1067, 1074, 1097, 1099, 1104, 1118, 1141, 1147, 1159, 1163, 1168, 1179, 1187, 1206, 1236, 1241, 1255, 1275, 1280, 1281, 1293, 1297, 1305, 1317, 1320, 1323, 1337, 1354, 1356, 1361, 1366, 1370, 1372, 1387, 1388, 1389, 1395, 1399, 1405, 1411, 1412, 1421, 1459, 1470, 1472, 1475, 1482, 1483, 1485, 1487, 1488, 1493, 1494, 1494, 1502, 1507, 1512, 1515, 1663, 2930, 2983, 3008, 3017, 3023, 3025, 3030, 3030, 3034, 3037, 3039, 3042, 3043, 3051, 3067, 3074, 3075, 3077, 3078, 3085, 3086, 3088, 3091, 3098, 3102, 3104, 3117, 3124, 3128, 3144, 3497, 3514, 3532, 3579
Zero-point energy: 13.889 eV
Entropy at 298.15 K (vibrations below 60 cm^-1 counted as 60): 684.3 J/(mol K)
Rotational constants (GHz): 0.333, 0.166, 0.143

## CP(C)[C@@]1(O[C@@H]2CCCNC2)CCN[C@H]2CCCC[C@@H]2[C@@H](N)S1, C17H34N3OPS

57
CP(C)[C@@]1(O[C@@H]2CCCNC2)CCN[C@H]2CCCC[C@@H]2[C@@H](N)S1 C17H34N3OPS
C -3.772 2.203 -0.100
H 4.361 -4.240 1.073
C 1.757 -2.379 0.267
C -1.917 1.170 -1.434
H -2.818 1.829 -3.276
H 3.355 0.956 0.496
H 0.861 -2.613 -0.310
H 2.663 1.676 -0.976
H -1.586 1.160 1.354
H -4.370 4.170 -0.761
C 2.692 1.729 0.111
S 0.497 -0.228 -1.578
H 2.973 -3.688 -0.917
C -1.309 -0.149 -1.935
H 2.955 -2.013 -1.476
H 1.855 2.225 2.932
H -2.834 4.243 -2.731
H -3.941 0.476 -1.360
H -3.075 2.600 0.645
C 3.131 -2.955 2.285
H -4.712 1.995 0.418
C -1.860 0.102 1.287
N 4.246 -2.411 0.113
O 1.765 -0.979 0.601
H 3.070 2.710 0.397
C -2.678 3.510 -1.938
H -2.218 -0.179 2.277
H -4.732 2.883 -1.899
H -1.765 -0.969 -1.385
H -0.924 -1.705 0.594
C -3.981 3.246 -1.192
P 0.994 1.561 0.776
C -2.125 2.216 -2.525
H 2.094 0.480 2.693
H 0.962 -2.974 2.182
H -1.056 0.293 -3.914
H -1.945 3.935 -1.246
N -2.964 -0.130 0.353
C 2.991 -2.644 -0.589
H -0.184 -0.998 2.016
H 5.254 -2.944 1.853
H -1.214 1.612 -0.722
H 4.305 -1.424 0.335
H 3.153 -1.924 2.649
H 0.494 1.126 3.129
C -3.207 0.899 -0.664
C 1.401 1.309 2.554
C 0.620 -0.208 0.271
H -3.816 -0.279 0.873
C -0.603 -0.759 1.035
H -1.215 -1.302 -3.602
N -1.545 -0.383 -3.340
C 4.317 -3.182 1.351
H 3.206 -3.609 3.156
H -1.173 2.412 -3.026
C 1.818 -3.201 1.547
H 1.747 -4.258 1.272

Frequencies (harmonic, cm-1): 28, 37, 54, 68, 75, 82, 87, 111, 142, 153, 171, 180, 186, 196, 205, 218, 235, 252, 256, 270, 276, 288, 299, 310, 336, 347, 360, 369, 384, 416, 425, 436, 448, 453, 473, 490, 506, 510, 545, 586, 606, 683, 689, 719, 728, 747, 774, 787, 796, 821, 834, 846, 847, 855, 866, 874, 883, 884, 905, 909, 914, 927, 942, 955, 967, 975, 996, 1013, 1037, 1040, 1052, 1066, 1069, 1077, 1079, 1087, 1110, 1112, 1133, 1137, 1158, 1168, 1173, 1192, 1198, 1216, 1233, 1236, 1255, 1278, 1283, 1284, 1299, 1304, 1316, 1319, 1334, 1337, 1347, 1350, 1354, 1359, 1366, 1374, 1378, 1387, 1388, 1392, 1395, 1398, 1402, 1408, 1416, 1428, 1460, 1467, 1472, 1475, 1475, 1482, 1485, 1486, 1486, 1492, 1494, 1498, 1500, 1501, 1504, 1511, 1663, 3000, 3012, 3017, 3018, 3018, 3020, 3020, 3024, 3026, 3029, 3030, 3032, 3038, 3040, 3061, 3068, 3070, 3074, 3075, 3076, 3082, 3083, 3085, 3088, 3102, 3106, 3118, 3124, 3126, 3138, 3503, 3506, 3553, 3591
Zero-point energy: 13.894 eV
Entropy at 298.15 K (vibrations below 60 cm^-1 counted as 60): 682.0 J/(mol K)
Rotational constants (GHz): 0.437, 0.136, 0.131